# Conformers (computed, gas phase, atoms numbered as in the SMILES, hydrogens last, ±0.1 kcal/mol)

## CP(C)[C@H]1CC[C@H]2CCNC[C@@]23CCC[C@@H]13

conformer,shape,energy above the lowest (kcal/mol)
1,C1-P2-C4-C5 175°,0.00
2,C1-P2-C4-C5 69°,1.56
3,C1-P2-C4-C5 171°,1.95
4,C1-P2-C4-C5 53°; P2 on C4 axial; C8 on C7 equatorial; C11 on C12 equatorial; C13 on C12 axial; C15 on C16 equatorial; C6 on C7 equatorial; C13 on C12 axial; C16 on C12 equatorial,2.43
5,C1-P2-C4-C5 -33°,3.25

## CP(C)[C@H]1CC[C@@H]2CCNC[C@]23CCC[C@H]13

conformer,shape,energy above the lowest (kcal/mol)
1,C1-P2-C4-C5 -47°; P2 on C4 equatorial; C8 on C7 equatorial; C11 on C12 equatorial; C13 on C12 axial; C15 on C16 equatorial; C6 on C7 equatorial; C13 on C12 axial; C16 on C12 equatorial,0.00
2,C1-P2-C4-C5 55°; P2 on C4 equatorial; C8 on C7 equatorial; C11 on C12 equatorial; C13 on C12 axial; C15 on C16 equatorial; C6 on C7 equatorial; C13 on C12 axial; C16 on C12 equatorial,0.69
3,C1-P2-C4-C5 63°; P2 on C4 equatorial; C8 on C7 equatorial; C11 on C12 equatorial; C13 on C12 axial; C15 on C16 equatorial; C6 on C7 equatorial; C13 on C12 axial; C16 on C12 equatorial,1.47
4,C1-P2-C4-C5 163°; P2 on C4 equatorial; C8 on C7 equatorial; C11 on C12 equatorial; C13 on C12 axial; C15 on C16 equatorial; C6 on C7 equatorial; C13 on C12 axial; C16 on C12 equatorial,2.19
5,C1-P2-C4-C5 -167°; P2 on C4 equatorial; C8 on C7 equatorial; C11 on C12 equatorial; C13 on C12 axial; C15 on C16 equatorial; C6 on C7 equatorial; C13 on C12 axial; C16 on C12 equatorial,2.36